Computed effects of one substituent (isolated molecules, 298.15 K, from a machine-learned potential, ±0.6 kcal/mol)

**Bond dissociation enthalpy**

| substituent | molecule | product | bond dissociation enthalpy (kcal/mol) |
| --- | --- | --- | --- |
| acetamido | CC(=O)Nc1cc2ccc(C=O)cc2o1 | CC(=O)Nc1cc2ccc(C=O)[c]c2o1 + [H] | 115.7 |
| phenyl | O=Cc1ccc2cc(-c3ccccc3)oc2c1 | O=Cc1[c]c2oc(-c3ccccc3)cc2cc1 + [H] | 115.8 |
| ethynyl | C#Cc1cc2ccc(C=O)cc2o1 | C#Cc1cc2ccc(C=O)[c]c2o1 + [H] | 116.0 |
| carboxy | O=Cc1ccc2cc(C(=O)O)oc2c1 | O=Cc1[c]c2oc(C(=O)O)cc2cc1 + [H] | 116.2 |
| fluoro | O=Cc1ccc2cc(F)oc2c1 | O=Cc1[c]c2oc(F)cc2cc1 + [H] | 116.2 |

| substituent | molecule | product | bond dissociation enthalpy (kcal/mol) |
| --- | --- | --- | --- |
| 4-methylphenyl | Cc1ccc(CC(Br)N=O)cc1 | Cc1ccc(C[C](Br)N=O)cc1 + [H] | 69.3 |
| vinyl | C=CCC(Br)N=O | C=CC[C](Br)N=O + [H] | 69.7 |
| H | CC(Br)N=O | C[C](Br)N=O + [H] | 71.5 |
| 4-methoxyphenyl | COc1ccc(CC(Br)N=O)cc1 | COc1ccc(C[C](Br)N=O)cc1 + [H] | 71.8 |
| allyl | C=CCCC(Br)N=O | C=CCC[C](Br)N=O + [H] | 72.0 |

**Deprotonation enthalpy**

| substituent | molecule | product | deprotonation enthalpy (kcal/mol) |
| --- | --- | --- | --- |
| nitro | NC(=O)CNS(=O)(=O)C[N+](=O)[O-] | NC(=O)C[N-]S(=O)(=O)C[N+](=O)[O-] | 323.4 |
| methylsulfonyl | CS(=O)(=O)CS(=O)(=O)NCC(N)=O | CS(=O)(=O)CS(=O)(=O)[N-]CC(N)=O | 325.6 |
| formyl | NC(=O)CNS(=O)(=O)CC=O | NC(=O)C[N-]S(=O)(=O)CC=O | 328.4 |
| hydroxymethyl | NC(=O)CNS(=O)(=O)CCO | NC(=O)C[N-]S(=O)(=O)CCO | 331.3 |
| tert-butyl | CC(C)(C)CS(=O)(=O)NCC(N)=O | CC(C)(C)CS(=O)(=O)[N-]CC(N)=O | 334.5 |